Bond lengths and angles, computed (gas phase, atoms numbered as in the SMILES, hydrogens last)

CN(C)[C@@H]1CCC(=O)[C@@H](c2ccccc2)C1:

{"bond": "C1-N2", "length_angstrom": 1.455}
{"bond": "N2-C3", "length_angstrom": 1.455}
{"bond": "N2-C4", "length_angstrom": 1.466}
{"bond": "C4-C5", "length_angstrom": 1.529}
{"bond": "C5-C6", "length_angstrom": 1.531}
{"bond": "C6-C7", "length_angstrom": 1.513}
{"bond": "C7=O8", "length_angstrom": 1.210}
{"bond": "C7-C9", "length_angstrom": 1.525}
{"bond": "C9-C10", "length_angstrom": 1.503}
{"bond": "C10:C11", "length_angstrom": 1.396}
{"bond": "C11:C12", "length_angstrom": 1.389}
{"bond": "C12:C13", "length_angstrom": 1.392}
{"bond": "C13:C14", "length_angstrom": 1.389}
{"bond": "C14:C15", "length_angstrom": 1.392}
{"bond": "C9-C16", "length_angstrom": 1.542}
{"bond": "C16-C4", "length_angstrom": 1.528}
{"bond": "C15:C10", "length_angstrom": 1.393}
{"bond": "C1-H17", "length_angstrom": 1.088}
{"bond": "C1-H18", "length_angstrom": 1.087}
{"bond": "C1-H19", "length_angstrom": 1.101}
{"bond": "C3-H20", "length_angstrom": 1.087}
{"bond": "C3-H21", "length_angstrom": 1.088}
{"bond": "C3-H22", "length_angstrom": 1.101}
{"bond": "C4-H23", "length_angstrom": 1.104}
{"bond": "C5-H24", "length_angstrom": 1.092}
{"bond": "C5-H25", "length_angstrom": 1.088}
{"bond": "C6-H26", "length_angstrom": 1.088}
{"bond": "C6-H27", "length_angstrom": 1.093}
{"bond": "C9-H28", "length_angstrom": 1.095}
{"bond": "C11-H29", "length_angstrom": 1.081}
{"bond": "C12-H30", "length_angstrom": 1.081}
{"bond": "C13-H31", "length_angstrom": 1.081}
{"bond": "C14-H32", "length_angstrom": 1.081}
{"bond": "C15-H33", "length_angstrom": 1.083}
{"bond": "C16-H34", "length_angstrom": 1.088}
{"bond": "C16-H35", "length_angstrom": 1.093}

{"angle": "C1-N2-C3", "value_degrees": 108.9}
{"angle": "C1-N2-C4", "value_degrees": 111.7}
{"angle": "C3-N2-C4", "value_degrees": 111.6}
{"angle": "N2-C4-C5", "value_degrees": 111.4}
{"angle": "N2-C4-C16", "value_degrees": 111.3}
{"angle": "C5-C4-C16", "value_degrees": 107.4}
{"angle": "C4-C5-C6", "value_degrees": 111.1}
{"angle": "C5-C6-C7", "value_degrees": 110.8}
{"angle": "C6-C7-O8", "value_degrees": 122.1}
{"angle": "C6-C7-C9", "value_degrees": 114.5}
{"angle": "O8-C7-C9", "value_degrees": 123.4}
{"angle": "C7-C9-C10", "value_degrees": 114.5}
{"angle": "C7-C9-C16", "value_degrees": 108.6}
{"angle": "C10-C9-C16", "value_degrees": 111.8}

CN(C)[C@@H]1CCC(=O)[C@H](c2ccccc2)C1:

{"bond": "C1-N2", "length_angstrom": 1.451}
{"bond": "N2-C3", "length_angstrom": 1.453}
{"bond": "N2-C4", "length_angstrom": 1.462}
{"bond": "C4-C5", "length_angstrom": 1.523}
{"bond": "C5-C6", "length_angstrom": 1.531}
{"bond": "C6-C7", "length_angstrom": 1.512}
{"bond": "C7=O8", "length_angstrom": 1.210}
{"bond": "C7-C9", "length_angstrom": 1.527}
{"bond": "C9-C10", "length_angstrom": 1.502}
{"bond": "C10:C11", "length_angstrom": 1.393}
{"bond": "C11:C12", "length_angstrom": 1.392}
{"bond": "C12:C13", "length_angstrom": 1.389}
{"bond": "C13:C14", "length_angstrom": 1.392}
{"bond": "C14:C15", "length_angstrom": 1.388}
{"bond": "C9-C16", "length_angstrom": 1.541}
{"bond": "C16-C4", "length_angstrom": 1.533}
{"bond": "C15:C10", "length_angstrom": 1.396}
{"bond": "C1-H17", "length_angstrom": 1.089}
{"bond": "C1-H18", "length_angstrom": 1.100}
{"bond": "C1-H19", "length_angstrom": 1.089}
{"bond": "C3-H20", "length_angstrom": 1.099}
{"bond": "C3-H21", "length_angstrom": 1.089}
{"bond": "C3-H22", "length_angstrom": 1.088}
{"bond": "C4-H23", "length_angstrom": 1.096}
{"bond": "C5-H24", "length_angstrom": 1.089}
{"bond": "C5-H25", "length_angstrom": 1.093}
{"bond": "C6-H26", "length_angstrom": 1.087}
{"bond": "C6-H27", "length_angstrom": 1.094}
{"bond": "C9-H28", "length_angstrom": 1.097}
{"bond": "C11-H29", "length_angstrom": 1.083}
{"bond": "C12-H30", "length_angstrom": 1.081}
{"bond": "C13-H31", "length_angstrom": 1.081}
{"bond": "C14-H32", "length_angstrom": 1.081}
{"bond": "C15-H33", "length_angstrom": 1.081}
{"bond": "C16-H34", "length_angstrom": 1.093}
{"bond": "C16-H35", "length_angstrom": 1.091}

{"angle": "C1-N2-C3", "value_degrees": 110.1}
{"angle": "C1-N2-C4", "value_degrees": 112.2}
{"angle": "C3-N2-C4", "value_degrees": 114.3}
{"angle": "N2-C4-C5", "value_degrees": 111.4}
{"angle": "N2-C4-C16", "value_degrees": 115.3}
{"angle": "C5-C4-C16", "value_degrees": 109.7}
{"angle": "C4-C5-C6", "value_degrees": 110.5}
{"angle": "C5-C6-C7", "value_degrees": 110.8}
{"angle": "C6-C7-O8", "value_degrees": 122.3}
{"angle": "C6-C7-C9", "value_degrees": 114.2}
{"angle": "O8-C7-C9", "value_degrees": 123.5}
{"angle": "C7-C9-C10", "value_degrees": 114.5}
{"angle": "C7-C9-C16", "value_degrees": 108.8}
{"angle": "C10-C9-C16", "value_degrees": 111.9}